Electron affinities of radicals, computed (gas phase, 298.15 K, machine-learned potential, ±1.9 kJ/mol)

radical: anion; electron affinity (kJ/mol)
- [O]N=CCc1ccco1: [O-]N=CCc1ccco1; 167.0
- [O]N=CCc1cccs1: [O-]N=CCc1cccs1; 172.3
- [O]N=CCc1ccc(Cl)cc1: [O-]N=CCc1ccc(Cl)cc1; 185.5
- C#CC(=O)[CH]C1CC1: C#CC(=O)[CH-]C1CC1; 188.8
- [O]N=CCc1ccncc1: [O-]N=CCc1ccncc1; 190.4
- C#CC(=O)[CH]C(=C)C: C#CC(=O)[CH-]C(=C)C; 208.4
- C#CC(=O)[CH]F: C#CC(=O)[CH-]F; 213.2
- [C]#CC(=O)CC1CC1: [C-]#CC(=O)CC1CC1; 356.8
- [C]#CC(=O)CC(=C)C: [C-]#CC(=O)CC(=C)C; 361.9
- [C]#CC(=O)CF: [C-]#CC(=O)CF; 385.0
- [C]#CC(=O)C[N+](=O)[O-]: [C-]#CC(=O)C[N+](=O)[O-]; 406.9